**Computed bond dissociation enthalpy by substituent (isolated molecules, 298.15 K, machine-learned potential, ±0.5 kcal/mol)**

| substituent | molecule | product | bond dissociation enthalpy (kcal/mol) |
| --- | --- | --- | --- |
| acetamido | CC(=O)NC(O)C(=O)OCC(C)C | CC(=O)NC(O)C(=O)O[CH]C(C)C + [H] | 98.7 |
| ethyl | CCC(O)C(=O)OCC(C)C | CCC(O)C(=O)O[CH]C(C)C + [H] | 98.7 |
| dimethylamino | CC(C)COC(=O)C(O)N(C)C | CC(C)[CH]OC(=O)C(O)N(C)C + [H] | 98.8 |
| tert-butyl | CC(C)COC(=O)C(O)C(C)(C)C | CC(C)[CH]OC(=O)C(O)C(C)(C)C + [H] | 98.9 |
| methyl | CC(C)COC(=O)C(C)O | CC(C)[CH]OC(=O)C(C)O + [H] | 98.9 |
| amino | CC(C)COC(=O)C(N)O | CC(C)[CH]OC(=O)C(N)O + [H] | 99.1 |
| acetyl | CC(=O)C(O)C(=O)OCC(C)C | CC(=O)C(O)C(=O)O[CH]C(C)C + [H] | 99.1 |
| isopropyl | CC(C)COC(=O)C(O)C(C)C | CC(C)[CH]OC(=O)C(O)C(C)C + [H] | 99.1 |
| methoxy | COC(O)C(=O)OCC(C)C | COC(O)C(=O)O[CH]C(C)C + [H] | 99.2 |
| hydroxy | CC(C)COC(=O)C(O)O | CC(C)[CH]OC(=O)C(O)O + [H] | 99.2 |
| hydroxymethyl | CC(C)COC(=O)C(O)CO | CC(C)[CH]OC(=O)C(O)CO + [H] | 99.2 |
| formyl | CC(C)COC(=O)C(O)C=O | CC(C)[CH]OC(=O)C(O)C=O + [H] | 99.3 |
| cyclopropyl | CC(C)COC(=O)C(O)C1CC1 | CC(C)[CH]OC(=O)C(O)C1CC1 + [H] | 99.3 |
| fluoro | CC(C)COC(=O)C(O)F | CC(C)[CH]OC(=O)C(O)F + [H] | 99.4 |
| phenyl | CC(C)COC(=O)C(O)c1ccccc1 | CC(C)[CH]OC(=O)C(O)c1ccccc1 + [H] | 99.5 |
| chloro | CC(C)COC(=O)C(O)Cl | CC(C)[CH]OC(=O)C(O)Cl + [H] | 99.5 |
| acetoxy | CC(=O)OC(O)C(=O)OCC(C)C | CC(=O)OC(O)C(=O)O[CH]C(C)C + [H] | 99.5 |
| carboxy | CC(C)COC(=O)C(O)C(=O)O | CC(C)[CH]OC(=O)C(O)C(=O)O + [H] | 99.6 |
| methylsulfonyl | CC(C)COC(=O)C(O)S(C)(=O)=O | CC(C)[CH]OC(=O)C(O)S(C)(=O)=O + [H] | 99.7 |
| nitro | CC(C)COC(=O)C(O)[N+](=O)[O-] | CC(C)[CH]OC(=O)C(O)[N+](=O)[O-] + [H] | 99.7 |